Bonds broken and formed, computed (isolated molecules, 298.15 K, bond dissociation enthalpies in kcal/mol, machine-learned potential, ±0.4 kcal/mol):

CC1=CC1C + ClCl → Cl + CC1=CC1CCl: ΔH -30.1 kcal/mol
  broken: H-C in CC1=CC1C 96.6, Cl-Cl in ClCl 57.8
  formed: H-Cl in Cl 103.0, C-Cl in CC1=CC1CCl 81.5